Deprotonation enthalpy by substituent (computed, isolated molecules, 298.15 K, machine-learned potential, ±1.8 kJ/mol)

substituent: molecule | product | deprotonation enthalpy (kJ/mol)
bromo: N=C(Br)CC(N)=O | N=C(Br)[CH-]C(N)=O | 1428
cyanomethyl: N#CCC(=N)CC(N)=O | N#CCC(=N)[CH-]C(N)=O | 1431
hydroxymethyl: N=C(CO)CC(N)=O | N=C([CH-]C(N)=O)CO | 1437
carbamoyl: N=C(CC(N)=O)C(N)=O | N=C([CH-]C(N)=O)C(N)=O | 1444
mercapto: N=C(S)CC(N)=O | N=C(S)[CH-]C(N)=O | 1450
chloromethyl: N=C(CCl)CC(N)=O | N=C([CH-]C(N)=O)CCl | 1455
H: N=CCC(N)=O | N=C[CH-]C(N)=O | 1462
4-aminophenyl: N=C(CC(N)=O)c1ccc(N)cc1 | N=C([CH-]C(N)=O)c1ccc(N)cc1 | 1465
isopropenyl: C=C(C)C(=N)CC(N)=O | C=C(C)C(=N)[CH-]C(N)=O | 1473